# Enthalpies of isomers of C8H11NS (computed, gas phase, 298.15 K, ±0.8 kJ/mol)

isomer	enthalpy above the lowest of these (kJ/mol)
C#C[C@H]1N[C@@H]2CC[C@H]2CS1	20
C#C[C@H]1N[C@H]2CC[C@@H]2CS1	17
C#C[C@H]1N[C@H]2CC[C@H]2CS1	8
C#C[C@H]1N[C@@H]2CC[C@@H]2CS1	0